Reaction energies (computed, gas phase, 298.15 K, machine-learned potential, ±0.7 kcal/mol)

| reaction | type | reaction enthalpy (kcal/mol) | ΔG (kcal/mol) |
| --- | --- | --- | --- |
| C=CCC(=O)CCC(=O)OC(C)=O + C = C=C + CCC(=O)CCC(=O)OC(C)=O | exchange of groups with methane | 3.9 | 2.9 |
| C=CCC(=O)CCC(=O)OC(C)=O + O = C=CCC(O)(O)CCC(=O)OC(C)=O | hydration of the carbonyl group | -5.3 | 7.0 |
| C=CCC(=O)CCC(=O)OC(C)=O + CN = C=CCC(CCC(=O)OC(C)=O)=NC + O | imine formation with methylamine | -0.5 | 1.0 |
| C=CCC(=O)CCC(=O)OC(C)=O + [H][H] = C=CCC(O)CCC(=O)OC(C)=O | hydrogenation of the C=O bond | -12.8 | -3.3 |
| CCc1ncc(F)cn1 + ClCl = Fc1cnc(CCCl)nc1 + Cl | chlorination of a saturated carbon | -28.5 | -27.7 |
| CCc1ncc(F)cn1 + C = CC + Cc1ncc(F)cn1 | exchange of groups with methane | 2.6 | 1.3 |
| CCc1ncc(F)cn1 + ClCl = CCc1ncc(F)c(Cl)n1 + Cl | chlorination of the aromatic ring | -29.0 | -28.4 |
| CCc1ncc(F)cn1 + ClCl = CC(Cl)c1ncc(F)cn1 + Cl | chlorination of a saturated carbon | -28.6 | -27.7 |
| OB(O)OCC(F)F + ClCl = OB(O)OC(Cl)C(F)F + Cl | chlorination of a saturated carbon | -28.4 | -27.8 |
| OB(O)OCC(F)F + C = CC(F)F + COB(O)O | exchange of groups with methane | 2.1 | -0.4 |
| OB(O)OCC(F)F + C = CCOB(O)O + FCF | exchange of groups with methane | 6.5 | 4.7 |
| OB(O)OCC(F)F + ClCl = OB(O)OCC(F)(F)Cl + Cl | chlorination of a saturated carbon | -29.9 | -29.0 |
| CNC(=O)CCC#N + C = C#N + CCCC(=O)NC | exchange of groups with methane | 9.7 | 9.6 |
| CNC(=O)CCC#N + C = CCCC#N + CNC=O | exchange of groups with methane | 8.1 | 6.5 |
| CNC(=O)CCC#N + O = CNC(=O)CCC(N)=O | addition of water to the C≡N bond | -19.6 | -7.3 |
| CNC(=O)CCC#N + ClCl = CNC(=O)C(Cl)CC#N + Cl | chlorination of a saturated carbon | -27.7 | -26.4 |
| C=Cc1ccc2c(CN)c[nH]c2c1 + C=CC=C = NCc1c[nH]c2cc(C3CC=CCC3)ccc12 | Diels-Alder reaction with 1,3-butadiene | -37.1 | -22.1 |
| C=Cc1ccc2c(CN)c[nH]c2c1 + [H][H] = CCc1ccc2c(CN)c[nH]c2c1 | hydrogenation of the C=C bond | -27.7 | -19.2 |
| C=Cc1ccc2c(CN)c[nH]c2c1 + Br = CC(Br)c1ccc2c(CN)c[nH]c2c1 | addition of hydrogen bromide to the C=C bond | -16.4 | -5.3 |
| C=Cc1ccc2c(CN)c[nH]c2c1 + ClCl = C=Cc1ccc2c(CN)c(Cl)[nH]c2c1 + Cl | chlorination of the aromatic ring | -28.2 | -27.9 |
| N#CCNC(=O)NCO + ClCl = N#CCNC(=O)NC(O)Cl + Cl | chlorination of a saturated carbon | -29.5 | -29.2 |
| N#CCNC(=O)NCO + ClCl = N#CC(Cl)NC(=O)NCO + Cl | chlorination of a saturated carbon | -25.7 | -25.2 |
| N#CCNC(=O)NCO + C = C#N + CCNC(=O)NCO | exchange of groups with methane | 4.8 | 4.4 |
| N#CCNC(=O)NCO + C = CC#N + CNC(=O)NCO | exchange of groups with methane | -1.2 | -2.7 |
| O=C(O)c1nc2ccccc2[nH]1 + C = Cc1nc2ccccc2[nH]1 + O=CO | exchange of groups with methane | 7.9 | 5.0 |
| O=C(O)c1nc2ccccc2[nH]1 + O[N+](=O)[O-] = O=C(O)c1nc2ccc([N+](=O)[O-])cc2[nH]1 + O | nitration of the aromatic ring with nitric acid | -29.4 | -28.1 |
| O=C(O)c1nc2ccccc2[nH]1 + O[N+](=O)[O-] = O=C(O)c1nc2c([N+](=O)[O-])cccc2[nH]1 + O | nitration of the aromatic ring with nitric acid | -24.9 | -23.5 |
| O=C(O)c1nc2ccccc2[nH]1 + ClCl = O=C(O)c1nc2ccc(Cl)cc2[nH]1 + Cl | chlorination of the aromatic ring | -28.5 | -28.0 |
| BrCOCOCc1ccncc1 + N = NCOCOCc1ccncc1 + Br | exchange of bromine for amino | 0.1 | 0.7 |
| BrCOCOCc1ccncc1 + Cl = ClCOCOCc1ccncc1 + Br | exchange of bromine for chlorine | 1.7 | 1.5 |
| BrCOCOCc1ccncc1 + O[N+](=O)[O-] = O=[N+]([O-])c1cc(COCOCBr)ccn1 + O | nitration of the aromatic ring with nitric acid | -28.0 | -26.3 |
| BrCOCOCc1ccncc1 + ClCl = Clc1cnccc1COCOCBr + Cl | chlorination of the aromatic ring | -28.9 | -28.1 |
| CN(C)c1cc(C#N)on1 + ClCl = CN(C)c1noc(C#N)c1Cl + Cl | chlorination of the aromatic ring | -22.8 | -22.0 |
| CN(C)c1cc(C#N)on1 + ClCl = CN(CCl)c1cc(C#N)on1 + Cl | chlorination of a saturated carbon | -31.5 | -30.8 |
| CN(C)c1cc(C#N)on1 + O = CN(C)c1cc(C(N)=O)on1 | addition of water to the C≡N bond | -23.5 | -12.3 |
| CN(C)c1cc(C#N)on1 + O[N+](=O)[O-] = CN(C)c1noc(C#N)c1[N+](=O)[O-] + O | nitration of the aromatic ring with nitric acid | -17.5 | -15.7 |
| COC(=O)c1cccc(C=CCC2CC2)c1 + O = COC(=O)c1cccc(C(O)CCC2CC2)c1 | addition of water to the C=C bond | -7.5 | 4.2 |
| COC(=O)c1cccc(C=CCC2CC2)c1 + C = CC1CC1 + CC=Cc1cccc(C(=O)OC)c1 | exchange of groups with methane | 2.8 | 0.3 |
| COC(=O)c1cccc(C=CCC2CC2)c1 + ClCl = COC(=O)c1cc(Cl)cc(C=CCC2CC2)c1 + Cl | chlorination of the aromatic ring | -29.1 | -28.6 |
| COC(=O)c1cccc(C=CCC2CC2)c1 + O = COC(=O)c1cccc(CC(O)CC2CC2)c1 | addition of water to the C=C bond | -8.3 | 3.8 |
| CN=NCS(C)(=O)=O + ClCl = CN=NCS(=O)(=O)CCl + Cl | chlorination of a saturated carbon | -23.0 | -22.3 |
| CN=NCS(C)(=O)=O + ClCl = CS(=O)(=O)CN=NCCl + Cl | chlorination of a saturated carbon | -25.4 | -24.8 |
| O=C=C(COc1ccccc1)[N+](=O)[O-] + C = CCOc1ccccc1 + O=C=C[N+](=O)[O-] | exchange of groups with methane | 3.5 | 0.6 |
| O=C=C(COc1ccccc1)[N+](=O)[O-] + ClCl = O=C=C(C(Cl)Oc1ccccc1)[N+](=O)[O-] + Cl | chlorination of a saturated carbon | -28.7 | -28.4 |
| O=C=C(COc1ccccc1)[N+](=O)[O-] + 3 [H][H] = NC(=C=O)COc1ccccc1 + 2 O | reduction of the nitro group with hydrogen | -104.4 | -102.1 |
| O=C=C(COc1ccccc1)[N+](=O)[O-] + C = CC(=C=O)[N+](=O)[O-] + COc1ccccc1 | exchange of groups with methane | 2.6 | -0.3 |